**Conformers, computed (isolated molecules, atoms numbered as in the SMILES, hydrogens last, from a machine-learned potential, ±0.1 kcal/mol)**

CC#C[C@H]1C[C@H]1/C=C\[N+](=O)[O-]

| conformer | shape | energy above the lowest (kcal/mol) |
| --- | --- | --- |
| 1 | C5-C6-C7-C8 -139°; C7-C8-N9-O10 6° | 0.00 |
| 2 | C5-C6-C7-C8 -137°; C7-C8-N9-O10 6° | 0.01 |

CC#C[C@H]1C[C@@H]1/C=C/[N+](=O)[O-]

| conformer | shape | energy above the lowest (kcal/mol) |
| --- | --- | --- |
| 1 | C5-C6-C7-C8 9°; C7-C8-N9-O10 -180° | 0.00 |
| 2 | C5-C6-C7-C8 10°; C7-C8-N9-O10 0° | 0.00 |
| 3 | C5-C6-C7-C8 -86°; C7-C8-N9-O10 179° | 0.46 |

CC#C[C@H]1C[C@@H]1/C=C\[N+](=O)[O-]

| conformer | shape | energy above the lowest (kcal/mol) |
| --- | --- | --- |
| 1 | C5-C6-C7-C8 147°; C7-C8-N9-O10 -1° | 0.00 |
| 2 | C5-C6-C7-C8 146°; C7-C8-N9-O10 0° | 0.00 |
| 3 | C5-C6-C7-C8 149°; C7-C8-N9-O10 176° | 0.00 |
| 4 | C5-C6-C7-C8 -30°; C7-C8-N9-O10 -12° | 3.74 |